## Reaction thermochemistry, computed (gas phase, 298.15 K, ±0.03 eV)

{"reaction": "C#Cc1ccc2c([N+](=O)[O-])c(C(N)=O)oc2c1 + O → C#Cc1ccc2cc(C(N)=O)oc2c1 + O[N+](=O)[O-]", "reaction_enthalpy_ev": 0.935, "delta_g_ev": 0.844}
{"reaction": "C#C + Cc1ccc2cc(C(N)=O)oc2c1 → C#Cc1ccc2cc(C(N)=O)oc2c1 + C", "reaction_enthalpy_ev": -0.341, "delta_g_ev": -0.311}
{"reaction": "C=Cc1ccc2cc(C(N)=O)oc2c1 → C#Cc1ccc2cc(C(N)=O)oc2c1 + [H][H]", "reaction_enthalpy_ev": 1.783, "delta_g_ev": 1.402}
{"reaction": "C#Cc1ccc2cc(C(=O)O)oc2c1 + N → C#Cc1ccc2cc(C(N)=O)oc2c1 + O", "reaction_enthalpy_ev": -0.177, "delta_g_ev": -0.196}